Bond dissociation enthalpies of NC(CO)C(=O)NC[N+](=O)[O-], computed (isolated molecules, 298.15 K, ±2 kJ/mol)

| bond | radicals formed | bond dissociation enthalpy (kJ/mol) |
| --- | --- | --- |
| N-H | NC(CO)C(=O)[N]C[N+](=O)[O-] + hydrogen atom, [H] | 478.0 |
| O-H | NC(C[O])C(=O)NC[N+](=O)[O-] + hydrogen atom, [H] | 449.2 |
| N-H | [NH]C(CO)C(=O)NC[N+](=O)[O-] + hydrogen atom, [H] | 427.9 |
| C-N | [NH]C(=O)C(N)CO + [CH2][N+](=O)[O-] | 420.6 |
| C-N | NC([C]=O)CO + [NH]C[N+](=O)[O-] | 416.6 |
| C-O | [CH2]C(N)C(=O)NC[N+](=O)[O-] + hydroxyl radical, [OH] | 408.0 |
| C-H | NC([CH]O)C(=O)NC[N+](=O)[O-] + hydrogen atom, [H] | 395.4 |
| C-H | NC(CO)C(=O)N[CH][N+](=O)[O-] + hydrogen atom, [H] | 375.3 |
| C-C | N[CH]CO + O=[C]NC[N+](=O)[O-] | 368.5 |
| C-H | N[C](CO)C(=O)NC[N+](=O)[O-] + hydrogen atom, [H] | 365.8 |
| C-N | amino radical, [NH2] + O=C([CH]CO)NC[N+](=O)[O-] | 360.2 |
| C-C | N[CH]C(=O)NC[N+](=O)[O-] + [CH2]O | 303.6 |
| C-N | [CH2]NC(=O)C(N)CO + O=[N+][O-] | 230.9 |